## Bond dissociation enthalpies, calculated (gas phase, 298.15 K, some bonds left out, from a machine-learned potential, ±0.5 kcal/mol)

### CC(C)(C)C1NC1c1ccc(F)cc1

| bond | radicals formed | bond dissociation enthalpy (kcal/mol) |
| --- | --- | --- |
| C-C | methyl radical ([CH3]) + C[C](C)C1NC1c1ccc(F)cc1 | 84.4 |
| C-C | tert-butyl radical (C[C](C)C) + Fc1ccc(C2[CH]N2)cc1 | 92.9 |
| C-C | CC(C)(C)C1[CH]N1 + Fc1cc[c]cc1 | 109.1 |
| C-F | CC(C)(C)C1NC1c1cc[c]cc1 + fluorine atom ([F]) | 125.9 |
| C-H | [CH2]C(C)(C)C1NC1c1ccc(F)cc1 + hydrogen atom ([H]) | 102.5 |
| C-H | CC(C)(C)[C]1NC1c1ccc(F)cc1 + hydrogen atom ([H]) | 102.0 |
| N-H | CC(C)(C)C1[N]C1c1ccc(F)cc1 + hydrogen atom ([H]) | 95.0 |
| C-H | CC(C)(C)C1N[C]1c1ccc(F)cc1 + hydrogen atom ([H]) | 94.4 |
| C-H | CC(C)(C)C1NC1c1[c]cc(F)cc1 + hydrogen atom ([H]) | 111.2 |
| C-H | CC(C)(C)C1NC1c1c[c]c(F)cc1 + hydrogen atom ([H]) | 115.1 |

### C#Cn1ccc(N)c1

| bond | radicals formed | bond dissociation enthalpy (kcal/mol) |
| --- | --- | --- |
| C-N | [C]#C + NC1=C[N]C=C1 | 99.6 |
| C-N | C#Cn1c[c]cc1 + amino radical ([NH2]) | 106.6 |
| C-H | [C]#Cn1ccc(N)c1 + hydrogen atom ([H]) | 119.5 |
| C-H | C#Cn1[c]cc(N)c1 + hydrogen atom ([H]) | 121.1 |
| C-H | C#Cn1c[c]c(N)c1 + hydrogen atom ([H]) | 120.0 |
| N-H | C#Cn1ccc([NH])c1 + hydrogen atom ([H]) | 86.4 |
| C-H | C#Cn1[c]c(N)cc1 + hydrogen atom ([H]) | 115.4 |

### CC1CCCC(S(C)(=O)=O)O1

| bond | radicals formed | bond dissociation enthalpy (kcal/mol) |
| --- | --- | --- |
| C-C | methyl radical ([CH3]) + CS(=O)(=O)C1CCC[CH]O1 | 90.0 |
| C-S | CC1CCC[CH]O1 + C[S](=O)=O | 68.2 |
| C-S | CC1CCCC([S](=O)=O)O1 + methyl radical ([CH3]) | 69.9 |
| C-H | [CH2]C1CCCC(S(C)(=O)=O)O1 + hydrogen atom ([H]) | 103.0 |
| C-H | C[C]1CCCC(S(C)(=O)=O)O1 + hydrogen atom ([H]) | 96.0 |
| C-H | CC1[CH]CCC(S(C)(=O)=O)O1 + hydrogen atom ([H]) | 100.6 |
| C-H | CC1C[CH]CC(S(C)(=O)=O)O1 + hydrogen atom ([H]) | 99.6 |
| C-H | CC1CCC[C](S(C)(=O)=O)O1 + hydrogen atom ([H]) | 94.6 |
| C-H | [CH2]S(=O)(=O)C1CCCC(C)O1 + hydrogen atom ([H]) | 104.6 |